**Enthalpies of homolysis, calculated (gas phase, 298.15 K, from a machine-learned potential, ±2 kJ/mol)**

COP(=O)(O)OCC#N:

bond  radicals formed            enthalpy of homolysis (kJ/mol)
C-O   [CH3] + N#CCOP([O])(=O)O   387
O-P   C[O] + N#CCO[P](=O)O       474
O-P   CO[P](=O)OCC#N + [OH]      521
O-P   CO[P](=O)O + N#CC[O]       470
C-O   COP([O])(=O)O + [CH2]C#N   331
C-C   [CH2]OP(=O)(O)OC + [C]#N   479
C-H   [CH2]OP(=O)(O)OCC#N + [H]  422
O-H   COP([O])(=O)OCC#N + [H]    483
C-H   COP(=O)(O)O[CH]C#N + [H]   382

NC(=O)N1CC(C(=O)O)CC1=O:

bond  radicals formed                   enthalpy of homolysis (kJ/mol)
C-N   [NH2] + O=[C]N1CC(C(=O)O)CC1=O    443
C-N   N[C]=O + O=C1CC(C(=O)O)C[N]1      432
C-C   NC(=O)N1C[CH]CC1=O + O=[C]O       373
C-O   NC(=O)N1CC([C]=O)CC1=O + [OH]     461
N-H   [NH]C(=O)N1CC(C(=O)O)CC1=O + [H]  485
C-H   NC(=O)N1[CH]C(C(=O)O)CC1=O + [H]  397
C-H   NC(=O)N1C[C](C(=O)O)CC1=O + [H]   379
O-H   NC(=O)N1CC(C([O])=O)CC1=O + [H]   463
C-H   NC(=O)N1CC(C(=O)O)[CH]C1=O + [H]  399